Bond lengths and angles, computed (isolated molecules, atoms numbered as in the SMILES, hydrogens last)

FC1C[C@@H]2CC[C@H]2C1:

bond,length (Å)
F1-C2,1.397
C2-C3,1.556
C3-C4,1.514
C4-C5,1.549
C5-C6,1.567
C6-C7,1.549
C7-C8,1.517
C8-C2,1.563
C7-C4,1.511
C2-H9,1.088
C3-H10,1.091
C3-H11,1.088
C4-H12,1.096
C5-H13,1.090
C5-H14,1.087
C6-H15,1.087
C6-H16,1.089
C7-H17,1.096
C8-H18,1.088
C8-H19,1.090

angle,value (degrees)
F1-C2-C3,108.6
F1-C2-C8,108.7
C3-C2-C8,108.7
C2-C3-C4,99.6
C3-C4-C5,139.5
C3-C4-C7,102.4
C5-C4-C7,87.5
C4-C5-C6,85.6
C5-C6-C7,85.6
C6-C7-C8,139.1
C6-C7-C4,87.6
C8-C7-C4,103.3
C7-C8-C2,100.8

F[C@@H]1C[C@H]2CC[C@H]2C1:

bond,length (Å)
F1-C2,1.388
C2-C3,1.521
C3-C4,1.524
C4-C5,1.549
C5-C6,1.549
C6-C7,1.549
C7-C8,1.524
C8-C2,1.521
C7-C4,1.569
C2-H9,1.092
C3-H10,1.092
C3-H11,1.089
C4-H12,1.087
C5-H13,1.090
C5-H14,1.087
C6-H15,1.090
C6-H16,1.087
C7-H17,1.087
C8-H18,1.089
C8-H19,1.092

angle,value (degrees)
F1-C2-C3,111.8
F1-C2-C8,111.9
C3-C2-C8,104.3
C2-C3-C4,103.7
C3-C4-C5,115.4
C3-C4-C7,105.8
C5-C4-C7,89.6
C4-C5-C6,90.4
C5-C6-C7,90.4
C6-C7-C8,115.4
C6-C7-C4,89.6
C8-C7-C4,105.9
C7-C8-C2,103.6